Calculated bonds broken and formed (isolated molecules, 298.15 K, bond dissociation enthalpies in kcal/mol, from a machine-learned potential, ±0.5 kcal/mol)

CC(=O)N(C)c1nnns1 + S -> CS + CN(C=O)c1nnns1
Broken: C-C in CC(=O)N(C)c1nnns1 90.8, S-H in S 90.9
Formed: C-S in CS 74.4, C-H in CN(C=O)c1nnns1 97.5
ΔH = 181.7 - 171.9 = 9.8 kcal/mol